Enthalpies of homolysis, calculated (isolated molecules, 298.15 K, ±2 kJ/mol):

CC(=O)Oc1ccc2nc(C#N)[nH]c2c1:

bond: radicals formed, enthalpy of homolysis (kJ/mol)
- C-C: CC(=O)Oc1ccc2n[c][nH]c2c1 + [C]#N, 555.6
- C-H: CC(=O)Oc1c[c]c2nc(C#N)[nH]c2c1 + [H], 482.8
- C-H: CC(=O)Oc1[c]cc2nc(C#N)[nH]c2c1 + [H], 480.1
- C-H: CC(=O)Oc1[c]c2[nH]c(C#N)nc2cc1 + [H], 476.6
- C-O: CC([O])=O + N#Cc1nc2cc[c]cc2[nH]1, 418.5
- N-H: CC(=O)Oc1ccc2c(c1)[N]C(C#N)=N2 + [H], 412.3
- C-H: [CH2]C(=O)Oc1ccc2nc(C#N)[nH]c2c1 + [H], 412.0
- C-C: [CH3] + N#Cc1nc2ccc(O[C]=O)cc2[nH]1, 392.9
- C-O: C[C]=O + N#Cc1nc2ccc([O])cc2[nH]1, 311.5

CC(=O)CC(=O)CC=O:

- C-H: [CH2]C(=O)CC(=O)CC=O + [H], 406.2
- C-H: CC(=O)[CH]C(=O)CC=O + [H], 382.1
- C-H: CC(=O)CC(=O)[CH]C=O + [H], 376.9
- C-H: CC(=O)CC(=O)C[C]=O + [H], 374.6
- C-C: [CH3] + O=[C]CC(=O)CC=O, 359.1
- C-C: [CH2]C(C)=O + O=[C]CC=O, 330.9
- C-C: C[C]=O + [CH2]C(=O)CC=O, 325.5
- C-C: [CH2]C(=O)CC(C)=O + [CH]=O, 322.3
- C-C: CC(=O)C[C]=O + [CH2]C=O, 322.3